Relaxed molecules: calculated positions (Å); atoms in no particular order

| atom | x (Å) | y (Å) | z (Å) |
| --- | --- | --- | --- |
| H1 | -0.710 | 1.108 | -2.182 |
| C2 | -0.914 | -0.425 | 3.035 |
| C3 | -1.311 | -1.381 | -2.745 |
| S4 | -0.386 | 1.444 | 0.458 |
| H5 | -1.477 | -2.422 | -2.981 |
| H6 | 0.205 | 2.021 | 2.658 |
| C7 | -0.103 | -0.936 | -2.409 |
| H8 | 0.972 | 0.893 | -2.704 |
| C9 | 0.449 | -0.135 | 2.591 |
| H10 | 0.738 | -1.616 | -2.351 |
| H11 | 1.113 | -0.210 | 3.453 |
| H12 | 1.611 | 1.457 | 1.732 |
| C13 | 0.570 | 1.257 | 1.975 |
| H14 | -2.162 | -0.716 | -2.798 |
| O15 | 1.751 | 0.098 | -0.289 |
| C16 | 0.184 | 0.495 | -2.062 |
| H17 | 0.760 | -0.887 | 1.868 |
| N18 | -1.993 | -0.629 | 3.395 |
| C19 | 0.703 | 0.585 | -0.643 |

Bonds of each atom but hydrogen, with their lengths:
C2: C9 1.463, N18 1.156
C3: H5 1.080, C7 1.330, H14 1.081
S4: C13 1.803, C19 1.771
C7: C3 1.330, H10 1.083, C16 1.500
C9: C2 1.463, H11 1.091, C13 1.527, H17 1.089
C13: S4 1.803, H6 1.088, C9 1.527, H12 1.088
O15: C19 1.209
C16: H1 1.091, C7 1.500, H8 1.092, C19 1.514
N18: C2 1.156
C19: S4 1.771, O15 1.209, C16 1.514

Double bonds: C3=C7, O15=C19
Triple bond: C2#N18

SMILES: C=CCC(=O)SCCC#N

Atoms in the order of the SMILES: C3, C7, C16, C19, O15, S4, C13, C9, C2, N18

| atom | x (Å) | y (Å) | z (Å) |
| --- | --- | --- | --- |
| C1 | 0.715 | -0.290 | 0.552 |
| H2 | 3.551 | -2.196 | 0.258 |
| H3 | 2.839 | -1.313 | 1.729 |
| H4 | 1.651 | -1.376 | -1.105 |
| O5 | -0.232 | 0.029 | -0.360 |
| C6 | 2.776 | -1.577 | 0.683 |
| O7 | 0.673 | 0.087 | 1.695 |
| C8 | -2.210 | 1.126 | -0.991 |
| F9 | -2.728 | 0.009 | -1.499 |
| C10 | -1.270 | 0.847 | 0.153 |
| H11 | -0.878 | 1.788 | 0.530 |
| F12 | -3.221 | 1.884 | -0.553 |
| H13 | -1.814 | 0.339 | 0.948 |
| C14 | 1.760 | -1.138 | -0.057 |
| F15 | -1.608 | 1.781 | -1.983 |

Bonds of each atom but hydrogen, with their lengths:
C1: O5 1.353, O7 1.204, C14 1.477
O5: C1 1.353, C10 1.418
C6: H2 1.079, H3 1.081, C14 1.331
O7: C1 1.204
C8: F9 1.332, C10 1.507, F12 1.337, F15 1.332
F9: C8 1.332
C10: O5 1.418, C8 1.507, H11 1.087, H13 1.089
F12: C8 1.337
C14: C1 1.477, H4 1.080, C6 1.331
F15: C8 1.332

Double bonds: C1=O7, C6=C14

SMILES: C=CC(=O)OCC(F)(F)F

Atoms in the order of the SMILES: C6, C14, C1, O7, O5, C10, C8, F15, F9, F12

| atom | x (Å) | y (Å) | z (Å) |
| --- | --- | --- | --- |
| H1 | 1.659 | -1.108 | 0.179 |
| C2 | 0.636 | -1.177 | 0.549 |
| H3 | 0.526 | -2.082 | 1.142 |
| O4 | -0.795 | -1.726 | -1.445 |
| C5 | -0.362 | -1.014 | -0.588 |
| O6 | 1.000 | 1.960 | -0.910 |
| C7 | -0.055 | 1.412 | -1.112 |
| C8 | 0.111 | 0.161 | 1.133 |
| H9 | -0.534 | 0.021 | 1.996 |
| H10 | 0.871 | 0.906 | 1.345 |
| H11 | -0.606 | 1.570 | -2.052 |
| C12 | -0.690 | 0.439 | -0.155 |
| H13 | -1.759 | 0.638 | -0.081 |

Bonds of each atom but hydrogen, with their lengths:
C2: H1 1.090, H3 1.088, C5 1.522, C8 1.551
O4: C5 1.195
C5: C2 1.522, O4 1.195, C12 1.551
O6: C7 1.206
C7: O6 1.206, H11 1.101, C12 1.505
C8: C2 1.551, H9 1.086, H10 1.085, C12 1.542
C12: C5 1.551, C7 1.505, C8 1.542, H13 1.090

Double bonds: O4=C5, O6=C7

SMILES: O=C[C@@H]1CCC1=O

Atoms in the order of the SMILES: O6, C7, C12, C8, C2, C5, O4

| atom | x (Å) | y (Å) | z (Å) |
| --- | --- | --- | --- |
| C1 | 0.937 | 0.459 | 0.476 |
| H2 | -1.931 | -1.411 | 3.907 |
| H3 | 1.898 | 0.942 | 0.368 |
| H4 | 0.220 | -3.707 | -0.512 |
| C5 | -0.002 | 1.685 | -1.442 |
| C6 | -0.033 | -1.822 | 3.093 |
| C7 | -0.973 | -1.896 | 4.033 |
| O8 | 0.970 | -0.415 | 1.508 |
| H9 | -1.079 | -0.425 | 1.853 |
| H10 | -0.806 | -2.447 | 4.945 |
| H11 | -1.029 | 0.189 | -0.248 |
| H12 | 1.703 | 4.340 | -2.670 |
| H13 | 1.291 | -3.217 | 0.833 |
| C14 | -0.236 | -1.115 | 1.790 |
| C15 | -0.091 | 0.722 | -0.343 |
| O16 | -1.717 | -2.354 | 0.407 |
| H17 | 1.134 | -2.183 | -0.575 |
| C18 | -0.563 | -2.147 | 0.700 |
| H19 | 1.663 | 2.862 | -0.712 |
| N20 | 0.111 | 3.467 | -3.634 |
| H21 | -1.678 | 0.846 | -2.506 |
| H22 | -1.507 | 2.445 | -4.383 |
| C23 | 0.951 | 2.704 | -1.510 |
| C24 | -0.908 | 1.606 | -2.502 |
| H25 | 0.926 | -2.307 | 3.221 |
| C26 | 0.968 | 3.548 | -2.610 |
| C27 | 0.593 | -2.872 | 0.072 |
| C28 | -0.810 | 2.504 | -3.556 |

Bonds of each atom but hydrogen, with their lengths:
C1: H3 1.081, O8 1.353, C15 1.340
C5: C15 1.464, C23 1.397, C24 1.397
C6: C7 1.331, C14 1.496, H25 1.082
C7: H2 1.081, C6 1.331, H10 1.079
O8: C1 1.353, C14 1.423
C14: C6 1.496, O8 1.423, H9 1.091, C18 1.536
C15: C1 1.340, C5 1.464, H11 1.083
O16: C18 1.208
C18: C14 1.536, O16 1.208, C27 1.502
N20: C26 1.338, C28 1.335
C23: C5 1.397, H19 1.081, C26 1.387
C24: C5 1.397, H21 1.082, C28 1.388
C26: H12 1.082, N20 1.338, C23 1.387
C27: H4 1.085, H13 1.089, H17 1.089, C18 1.502
C28: N20 1.335, H22 1.083, C24 1.388

Double bonds: C1=C15, C6=C7, O16=C18
Aromatic bonds: C5:C23, C5:C24, N20:C26, N20:C28, C23:C26, C24:C28

C14 [C@@H]: H9, O8, C18 clockwise seen from C6
C1=C15 E: O8 and C5 on opposite sides

SMILES: C=C[C@@H](O/C=C/c1ccncc1)C(C)=O

Atoms in the order of the SMILES: C7, C6, C14, O8, C1, C15, C5, C24, C28, N20, C26, C23, C18, C27, O16